**Electron affinities of radicals (computed, isolated molecules, 298.15 K, machine-learned potential, ±1.8 kJ/mol)**

radical: anion, electron affinity (kJ/mol)
- COCN[CH]C(=O)O: COCN[CH-]C(=O)O, 121
- CONCC([O])=O: CONCC(=O)[O-], 358
- CSN[CH]C(=O)O: CSN[CH-]C(=O)O, 150